## Bond strengths (calculated, isolated molecules, 298.15 K, from a machine-learned potential, ±0.03 eV)

### O=C(Nc1ccco1)Nc1ccco1

| bond | radicals formed | bond dissociation enthalpy (eV) |
| --- | --- | --- |
| C-N | O=[C]Nc1ccco1 + [NH]c1ccco1 | 3.083 |
| C-N | [NH]C(=O)Nc1ccco1 + [c]1ccco1 | 4.831 |
| N-H | O=C([N]c1ccco1)Nc1ccco1 + [H] | 3.598 |
| C-H | O=C(Nc1[c]cco1)Nc1ccco1 + [H] | 5.236 |
| C-H | O=C(Nc1c[c]co1)Nc1ccco1 + [H] | 5.209 |
| C-H | O=C(Nc1cc[c]o1)Nc1ccco1 + [H] | 5.181 |

### O=C(Nc1ccco1)Nc1cccs1

| bond | radicals formed | bond dissociation enthalpy (eV) |
| --- | --- | --- |
| C-N | O=[C]Nc1cccs1 + [NH]c1ccco1 | 3.053 |
| C-N | [NH]C(=O)Nc1cccs1 + [c]1ccco1 | 4.757 |
| C-N | O=[C]Nc1ccco1 + [NH]c1cccs1 | 3.186 |
| C-N | [NH]C(=O)Nc1ccco1 + [c]1cccs1 | 4.566 |
| N-H | O=C([N]c1ccco1)Nc1cccs1 + [H] | 3.379 |
| C-H | O=C(Nc1[c]cco1)Nc1cccs1 + [H] | 5.235 |
| C-H | O=C(Nc1c[c]co1)Nc1cccs1 + [H] | 5.209 |
| C-H | O=C(Nc1cc[c]o1)Nc1cccs1 + [H] | 5.180 |
| N-H | O=C([N]c1cccs1)Nc1ccco1 + [H] | 3.392 |
| C-H | O=C(Nc1ccco1)Nc1[c]ccs1 + [H] | 5.046 |
| C-H | O=C(Nc1ccco1)Nc1c[c]cs1 + [H] | 4.992 |
| C-H | O=C(Nc1ccco1)Nc1cc[c]s1 + [H] | 5.112 |

### O=C(O)CNC(=O)NB(O)O

| bond | radicals formed | bond dissociation enthalpy (eV) |
| --- | --- | --- |
| C-O | O=[C]CNC(=O)NB(O)O + [OH] | 4.804 |
| C-C | O=[C]O + [CH2]NC(=O)NB(O)O | 3.735 |
| C-N | [CH2]C(=O)O + [NH]C(=O)NB(O)O | 3.860 |
| C-N | [NH]CC(=O)O + O=[C]NB(O)O | 4.237 |
| C-N | O=[C]NCC(=O)O + [NH]B(O)O | 4.851 |
| B-N | [NH]C(=O)NCC(=O)O + O[B]O | 5.884 |
| B-O | O=C(O)CNC(=O)N[B]O + [OH] | 6.530 |
| O-H | [O]C(=O)CNC(=O)NB(O)O + [H] | 5.022 |
| C-H | O=C(O)[CH]NC(=O)NB(O)O + [H] | 3.695 |
| N-H | O=C(O)C[N]C(=O)NB(O)O + [H] | 4.636 |
| N-H | O=C(O)CNC(=O)[N]B(O)O + [H] | 5.072 |
| O-H | [O]B(O)NC(=O)NCC(=O)O + [H] | 5.295 |